**Enthalpies of isomers of C7H8ClF (computed, isolated molecules, 298.15 K, ±0.19 kcal/mol)**

{"isomer": "F[C@@H]1C=C[C@H](CCl)C=C1", "relative_enthalpy_kcal_per_mol": 0.1}
{"isomer": "F[C@@H]1C=C[C@@H](CCl)C=C1", "relative_enthalpy_kcal_per_mol": 0.0}